Acidities, calculated (isolated molecules, 298.15 K, ±0.02 eV):

CS(=O)(=O)COC=O

ion formed	atom	deprotonation enthalpy (eV)
CS(=O)(=O)[CH-]OC=O	C	15.403
[CH2-]S(=O)(=O)COC=O	C	15.456

CS(=O)COC=O

ion formed	atom	deprotonation enthalpy (eV)
[CH2-]S(=O)COC=O	C	15.704
CS(=O)[CH-]OC=O	C	15.719